## Bond strengths of CC(C)(C)OCC(=O)Nc1ncon1, calculated (gas phase, 298.15 K, some bonds left out, machine-learned potential, ±0.6 kcal/mol)

bond,radicals formed,bond dissociation enthalpy (kcal/mol)
C-N,CC(C)(C)OCC([NH])=O + [c]1ncon1,120.2
C-H,CC(C)(C)OCC(=O)Nc1n[c]on1 + hydrogen atom ([H]),118.8
N-H,CC(C)(C)OCC(=O)[N]c1ncon1 + hydrogen atom ([H]),105.6
C-H,[CH2]C(C)(C)OCC(=O)Nc1ncon1 + hydrogen atom ([H]),102.1
C-N,CC(C)(C)OC[C]=O + [NH]c1ncon1,89.2
C-C,methyl radical ([CH3]) + C[C](C)OCC(=O)Nc1ncon1,86.9
C-H,CC(C)(C)O[CH]C(=O)Nc1ncon1 + hydrogen atom ([H]),86.8
C-C,[CH2]OC(C)(C)C + O=[C]Nc1ncon1,85.5
C-O,CC(C)(C)[O] + [CH2]C(=O)Nc1ncon1,80.4